**Isomers of C6H13O2PSi, calculated (isolated molecules, 298.15 K, ±0.2 kcal/mol)**

| isomer | ΔH relative to the lowest isomer listed (kcal/mol) |
| --- | --- |
| CP(C)C(=O)/C=C/[C@H](O)[SiH3] | 0.0 |
| CP(C)C(=O)/C=C\[C@H](O)[SiH3] | 0.4 |